Enthalpies of isomers of C10H11F3O2S, computed (gas phase, 298.15 K, ±1.1 kJ/mol):

isomer,relative enthalpy (kJ/mol)
O[C@@H](S)[C@@H](O)Cc1ccc(C(F)(F)F)cc1,0
O[C@H](Cc1ccc(C(F)(F)F)cc1)[C@@H](O)S,0